Bond strengths, computed (gas phase, 298.15 K, ±2 kJ/mol)

C[Si](C)(C)c1ccc(-c2ccco2)s1

{"bond": "C-Si", "radicals_formed": "[CH3] (methyl radical) + C[Si](C)c1ccc(-c2ccco2)s1", "bond_dissociation_enthalpy_kj_per_mol": 383.9}
{"bond": "C-H", "radicals_formed": "[CH2][Si](C)(C)c1ccc(-c2ccco2)s1 + [H] (hydrogen atom)", "bond_dissociation_enthalpy_kj_per_mol": 424.8}
{"bond": "C-Si", "radicals_formed": "C[Si](C)C + [c]1ccc(-c2ccco2)s1", "bond_dissociation_enthalpy_kj_per_mol": 472.7}
{"bond": "C-H", "radicals_formed": "C[Si](C)(C)c1[c]cc(-c2ccco2)s1 + [H] (hydrogen atom)", "bond_dissociation_enthalpy_kj_per_mol": 477.6}
{"bond": "C-H", "radicals_formed": "C[Si](C)(C)c1c[c]c(-c2ccco2)s1 + [H] (hydrogen atom)", "bond_dissociation_enthalpy_kj_per_mol": 484.1}
{"bond": "C-H", "radicals_formed": "C[Si](C)(C)c1ccc(-c2c[c]co2)s1 + [H] (hydrogen atom)", "bond_dissociation_enthalpy_kj_per_mol": 502.1}
{"bond": "C-H", "radicals_formed": "C[Si](C)(C)c1ccc(-c2cc[c]o2)s1 + [H] (hydrogen atom)", "bond_dissociation_enthalpy_kj_per_mol": 502.1}
{"bond": "C-H", "radicals_formed": "C[Si](C)(C)c1ccc(-c2[c]cco2)s1 + [H] (hydrogen atom)", "bond_dissociation_enthalpy_kj_per_mol": 502.7}
{"bond": "C-C", "radicals_formed": "C[Si](C)(C)c1cc[c]s1 + [c]1ccco1", "bond_dissociation_enthalpy_kj_per_mol": 551.2}

ClCc1ccc(Oc2ccccc2)[nH]1

{"bond": "C-O", "radicals_formed": "[O]c1ccc(CCl)[nH]1 + [c]1ccccc1 (phenyl radical)", "bond_dissociation_enthalpy_kj_per_mol": 261.8}
{"bond": "C-Cl", "radicals_formed": "[Cl] (chlorine atom) + [CH2]c1ccc(Oc2ccccc2)[nH]1", "bond_dissociation_enthalpy_kj_per_mol": 290.2}
{"bond": "N-H", "radicals_formed": "ClCC1=CC=C(Oc2ccccc2)[N]1 + [H] (hydrogen atom)", "bond_dissociation_enthalpy_kj_per_mol": 347.9}
{"bond": "C-H", "radicals_formed": "Cl[CH]c1ccc(Oc2ccccc2)[nH]1 + [H] (hydrogen atom)", "bond_dissociation_enthalpy_kj_per_mol": 352.8}
{"bond": "C-O", "radicals_formed": "ClCc1cc[c][nH]1 + [O]c1ccccc1 (phenoxy radical)", "bond_dissociation_enthalpy_kj_per_mol": 361.3}
{"bond": "C-C", "radicals_formed": "[CH2]Cl + [c]1ccc(Oc2ccccc2)[nH]1", "bond_dissociation_enthalpy_kj_per_mol": 457.7}
{"bond": "C-H", "radicals_formed": "ClCc1ccc(Oc2c[c]ccc2)[nH]1 + [H] (hydrogen atom)", "bond_dissociation_enthalpy_kj_per_mol": 471.2}
{"bond": "C-H", "radicals_formed": "ClCc1ccc(Oc2cc[c]cc2)[nH]1 + [H] (hydrogen atom)", "bond_dissociation_enthalpy_kj_per_mol": 475.5}
{"bond": "C-H", "radicals_formed": "ClCc1ccc(Oc2[c]cccc2)[nH]1 + [H] (hydrogen atom)", "bond_dissociation_enthalpy_kj_per_mol": 477.8}
{"bond": "C-H", "radicals_formed": "ClCc1[c]cc(Oc2ccccc2)[nH]1 + [H] (hydrogen atom)", "bond_dissociation_enthalpy_kj_per_mol": 500.1}
{"bond": "C-H", "radicals_formed": "ClCc1c[c]c(Oc2ccccc2)[nH]1 + [H] (hydrogen atom)", "bond_dissociation_enthalpy_kj_per_mol": 506.0}